## Tautomeric equilibria, calculated (gas phase, 298.15 K, ±0.04 eV)

tautomer A: tautomer B; ΔH (A to B) (eV); ΔG (A to B) (eV)
- CC1(C(O)=Nc2ccc3cccnc3c2)CCCC1O: CC1(C(=O)Nc2ccc3cccnc3c2)CCCC1O; -0.439; -0.448
- CC1(C(=O)N=c2ccc3ccc[nH]c-3c2)CCCC1O: CC1(C(=O)Nc2ccc3cccnc3c2)CCCC1O; -1.058; -1.063